Tautomers (computed, isolated molecules, 298.15 K, from a machine-learned potential, ±0.6 kcal/mol)

| tautomer A | tautomer B | ΔH (A to B) (kcal/mol) | ΔG (A to B) (kcal/mol) | B at equilibrium (%) |
| --- | --- | --- | --- | --- |
| CC(=O)NCNC(=O)c1cccc(CO)c1 | C=C(O)NCNC(=O)c1cccc(CO)c1 | 27.2 | 28.1 | <1 |
| CC(=O)NCNC(=O)c1cccc(CO)c1 | CC(O)=NCN=C(O)c1cccc(CO)c1 | 26.1 | 27.2 | <1 |
| CC(=O)NCNC(=O)c1cccc(CO)c1 | C=C(O)NCN=C(O)c1cccc(CO)c1 | 38.3 | 39.5 | <1 |
| CC(=O)NCNC(=O)c1cccc(CO)c1 | CC(=O)NCN=C(O)c1cccc(CO)c1 | 10.5 | 11.3 | <1 |
| CC(C)(C=NO)c1c[nH]c(F)n1 | CC(C)(CN=O)c1c[nH]c(F)n1 | 14.6 | 14.3 | <1 |
| CC(C)(C=NO)c1c[nH]c(F)n1 | CC(C)(CN=O)c1cnc(F)[nH]1 | 14.7 | 15.0 | <1 |
| CC(C)(C=NO)c1c[nH]c(F)n1 | CC(C)(C=NO)c1cnc(F)[nH]1 | 0.5 | 0.4 | 33 |
| COC(=O)c1cccc2cc(C(C)(C)C)[nH]c12 | COC(=O)C1C=CC=C2C=C(C(C)(C)C)N=C21 | 42.4 | 41.5 | <1 |
| COC(=O)CC=CCC(N)=O | COC(O)=CC=CCC(N)=O | 21.5 | 21.7 | <1 |
| COC(=O)CC=CCC(N)=O | COC(O)=CC=CCC(=N)O | 35.9 | 35.9 | <1 |
| COC(=O)CC=CCC(N)=O | COC(O)=CC=CC=C(N)O | 40.7 | 40.3 | <1 |
| COC(=O)CC=CCC(N)=O | COC(=O)CC=CC=C(N)O | 18.8 | 19.9 | <1 |
| C=CC(N)C(=O)NCCN | C=CC(=N)C(O)NCCN | 20.5 | 21.1 | <1 |
| C=CC(N)C(=O)NCCN | C=CC(N)=C(O)NCCN | 17.6 | 17.8 | <1 |
| C=CC(N)C(=O)NCCN | C=CC(N)C(O)=NCCN | 13.5 | 13.7 | <1 |
| CP(C)C1COC(=O)C1c1ccncc1 | CP(C)C1COC(=O)C1=C1C=CNC=C1 | 9.5 | 9.7 | <1 |
| CP(C)C1COC(=O)C1c1ccncc1 | CP(C)C1COC(O)=C1c1ccncc1 | 18.2 | 18.2 | <1 |
| CC(=O)CCOC(=O)CC(C)(C)C | CC(=O)CCOC(O)=CC(C)(C)C | 26.8 | 27.2 | <1 |
| CC(=O)CCOC(=O)CC(C)(C)C | C=C(O)CCOC(=O)CC(C)(C)C | 10.9 | 12.5 | <1 |
| CC(=O)CCOC(=O)CC(C)(C)C | CC(O)=CCOC(O)=CC(C)(C)C | 36.9 | 37.2 | <1 |
| CC(=O)CCOC(=O)CC(C)(C)C | C=C(O)CCOC(O)=CC(C)(C)C | 38.6 | 39.0 | <1 |